Electron affinities of radicals, computed (gas phase, 298.15 K, ±0.5 kcal/mol)

radical: anion; electron affinity (kcal/mol)
- CP(C)C[C](F)C=O: CP(C)C[C-](F)C=O; 42.4
- [O]NC(=O)CS: O=C(CS)N[O-]; 45.8
- O=C([CH]O)CC(O)F: O=C([CH-]O)CC(O)F; 49.4
- O=C([CH]S)NO: O=C([CH-]S)NO; 51.5
- CN(C)C(=C=O)C[S]: CN(C)C(=C=O)C[S-]; 53.6
- O=C(CS)[N]O: O=C(CS)[N-]O; 63.7
- O=C(C[S])NO: O=C(C[S-])NO; 65.6
- O=C([CH]C(O)F)CO: O=C([CH-]C(O)F)CO; 70.2
- [O]C(F)CC(=O)CO: O=C(CO)CC([O-])F; 84.1